Electron affinities of radicals (calculated, gas phase, 298.15 K, ±0.6 kcal/mol)

{"radical": "CO[CH]C(=O)Nc1cccc(C(=O)O)c1", "anion": "CO[CH-]C(=O)Nc1cccc(C(=O)O)c1", "electron_affinity_kcal_per_mol": 38.1}
{"radical": "[CH2]C(=O)c1cncc(CO)c1", "anion": "[CH2-]C(=O)c1cncc(CO)c1", "electron_affinity_kcal_per_mol": 55.4}
{"radical": "CSC1[CH]C(=O)N(S(C)(=O)=O)CC1", "anion": "CSC1[CH-]C(=O)N(S(C)(=O)=O)CC1", "electron_affinity_kcal_per_mol": 59.0}
{"radical": "[CH2]S(=O)(=O)N1CCC(SC)CC1=O", "anion": "[CH2-]S(=O)(=O)N1CCC(SC)CC1=O", "electron_affinity_kcal_per_mol": 59.8}
{"radical": "CC(=O)c1cncc(C[O])c1", "anion": "CC(=O)c1cncc(C[O-])c1", "electron_affinity_kcal_per_mol": 61.0}
{"radical": "COCC(=O)[N]c1cccc(C(=O)O)c1", "anion": "COCC(=O)[N-]c1cccc(C(=O)O)c1", "electron_affinity_kcal_per_mol": 71.8}
{"radical": "COCC(=O)Nc1cccc(C([O])=O)c1", "anion": "COCC(=O)Nc1cccc(C(=O)[O-])c1", "electron_affinity_kcal_per_mol": 85.9}